**Calculated conformers of O=C(/C=C(/O)Cl)C[SiH3] (gas phase, atoms numbered as in the SMILES, hydrogens last, from a machine-learned potential, ±0.4 kJ/mol)**

conformer	shape	energy above the lowest (kJ/mol)
1	O1-C2-C3-C4 -1°; C3-C4-O5-H10 -180°; O1-C2-C7-Si8 96°	0.0
2	O1-C2-C3-C4 0°; C3-C4-O5-H10 180°; O1-C2-C7-Si8 -4°	3.2
3	O1-C2-C3-C4 -177°; C3-C4-O5-H10 180°; O1-C2-C7-Si8 91°	4.8
4	O1-C2-C3-C4 179°; C3-C4-O5-H10 -179°; O1-C2-C7-Si8 1°	5.9
5	O1-C2-C3-C4 -180°; C3-C4-O5-H10 0°; O1-C2-C7-Si8 -1°	8.9